# Bonds broken and formed (computed, gas phase, 298.15 K, bond dissociation enthalpies in kJ/mol, machine-learned potential, ±2 kJ/mol)

C=CCCC(CCl)C(C)C + CCl (chloromethane) → C=CCCC + CC(C)C(Cl)CCl; broken C-C in C=CCCC(CCl)C(C)C 359, C-Cl in CCl (chloromethane) 350; formed C-C in C=CCCC 375, C-Cl in CC(C)C(Cl)CCl 350; ΔH 709 - 725 = -16 kJ/mol